## Tautomeric equilibria, computed (gas phase, 298.15 K, ±1 kJ/mol)

tautomer A,tautomer B,ΔH (A to B) (kJ/mol),ΔG (A to B) (kJ/mol)
CCC(C)=N,C=C(N)CC,18.9,21.3